Bonds broken and formed (calculated, gas phase, 298.15 K, bond dissociation enthalpies in kJ/mol, ±1.8 kJ/mol)

ClCCCl + Br → ClCC(Cl)Br + [H][H]; broken C-H in ClCCCl 407.4, Br-H in Br 364.7; formed C-Br in ClCC(Cl)Br 264.2, H-H in [H][H] 435.4; ΔH 772.1 - 699.6 = 72.5 kJ/mol

N#CC=CCO + F → N#CC=CC(O)F + [H][H]; broken C-H in N#CC=CCO 321.2, F-H in F 570.3; formed C-F in N#CC=CC(O)F 404.8, H-H in [H][H] 435.4; ΔH 891.5 - 840.2 = 51.3 kJ/mol

NCC1CC(=O)N(N)C1 + F → NCC1CC(=O)N(F)C1 + N; broken N-N in NCC1CC(=O)N(N)C1 317.3, F-H in F 570.3; formed N-F in NCC1CC(=O)N(F)C1 294.5, N-H in N 448.6; ΔH 887.6 - 743.1 = 144.5 kJ/mol